Electron affinities of radicals, calculated (gas phase, 298.15 K, machine-learned potential, ±1.9 kJ/mol)

radical	anion	electron affinity (kJ/mol)
C=NOC(=O)[CH]CF	C=NOC(=O)[CH-]CF	227.0